Calculated positions (Å), a relaxed molecule. Atoms in the order of the SMILES, hydrogens last

Cc1ccc(C/C(O)=C\[S@@](C)=O)cc1

C7=C9 E: O8 and S10 on opposite sides

Positions:
C1 -1.940 3.075 2.913
C2 -1.408 2.290 1.748
C3 -1.009 2.922 0.576
C4 -0.538 2.184 -0.509
C5 -0.456 0.798 -0.439
C6 0.097 -0.013 -1.588
C7 1.439 -0.574 -1.222
O8 2.409 0.343 -0.988
C9 1.741 -1.872 -1.082
S10 0.490 -3.094 -1.259
C11 1.597 -4.428 -1.719
O12 -0.031 -3.433 0.091
C13 -0.850 0.155 0.738
C14 -1.322 0.896 1.810
H15 -3.024 2.987 2.976
H16 -1.527 2.712 3.852
H17 -1.696 4.132 2.819
H18 -1.066 4.001 0.504
H19 -0.248 2.694 -1.420
H20 -0.582 -0.823 -1.848
H21 0.213 0.621 -2.470
H22 1.999 1.207 -0.877
H23 2.717 -2.175 -0.725
H24 0.986 -5.318 -1.840
H25 2.098 -4.177 -2.652
H26 2.314 -4.573 -0.913
H27 -0.777 -0.924 0.809
H28 -1.626 0.385 2.715